Effects of one substituent, calculated (gas phase, 298.15 K, machine-learned potential, ±0.5 kcal/mol)

Bond dissociation enthalpy:

| substituent | molecule | product | bond dissociation enthalpy (kcal/mol) |
| --- | --- | --- | --- |
| aminomethyl | CC(=O)NC1CC(=O)N(CN)C1 | CC(=O)NC1[CH]N(CN)C(=O)C1 + [H] | 92.7 |
| tert-butyl | CC(=O)NC1CC(=O)N(C(C)(C)C)C1 | CC(=O)NC1[CH]N(C(C)(C)C)C(=O)C1 + [H] | 92.8 |
| benzyl | CC(=O)NC1CC(=O)N(Cc2ccccc2)C1 | CC(=O)NC1[CH]N(Cc2ccccc2)C(=O)C1 + [H] | 93.1 |
| hydroxy | CC(=O)NC1CC(=O)N(O)C1 | CC(=O)NC1[CH]N(O)C(=O)C1 + [H] | 93.3 |
| methylsulfonyl | CC(=O)NC1CC(=O)N(S(C)(=O)=O)C1 | CC(=O)NC1[CH]N(S(C)(=O)=O)C(=O)C1 + [H] | 94.1 |
| methylthio | CSN1CC(NC(C)=O)CC1=O | CSN1[CH]C(NC(C)=O)CC1=O + [H] | 94.2 |
| vinyl | C=CN1CC(NC(C)=O)CC1=O | C=CN1[CH]C(NC(C)=O)CC1=O + [H] | 94.4 |
| formyl | CC(=O)NC1CC(=O)N(C=O)C1 | CC(=O)NC1[CH]N(C=O)C(=O)C1 + [H] | 95.0 |

| substituent | molecule | product | bond dissociation enthalpy (kcal/mol) |
| --- | --- | --- | --- |
| 4-aminophenyl | Cc1ccc(C(N)(O)Cc2ccc(N)cc2)cc1 | Cc1ccc([C](N)O)cc1 + [CH2]c1ccc(N)cc1 | 63.8 |
| isopropyl | Cc1ccc(C(N)(O)CC(C)C)cc1 | Cc1ccc([C](N)O)cc1 + [CH2]C(C)C | 73.5 |
| cyclobutyl | Cc1ccc(C(N)(O)CC2CCC2)cc1 | Cc1ccc([C](N)O)cc1 + [CH2]C1CCC1 | 74.3 |
| ethyl | CCCC(N)(O)c1ccc(C)cc1 | [CH2]CC + Cc1ccc([C](N)O)cc1 | 74.8 |
| H | Cc1ccc(C(C)(N)O)cc1 | Cc1ccc([C](N)O)cc1 + [CH3] | 75.4 |
| carbamoyl | Cc1ccc(C(N)(O)CC(N)=O)cc1 | Cc1ccc([C](N)O)cc1 + [CH2]C(N)=O | 75.4 |

Imine formation with methylamine with CN:

| substituent | molecule | product | reaction enthalpy (kcal/mol) |
| --- | --- | --- | --- |
| fluoro | O=CCC(O)CF | CN=CCC(O)CF + O | -6.5 |
| methylsulfonyl | CS(=O)(=O)CC(O)CC=O | CN=CCC(O)CS(C)(=O)=O + O | -6.5 |
| H | CC(O)CC=O | CN=CCC(C)O + O | -6.0 |
| acetamido | CC(=O)NCC(O)CC=O | CN=CCC(O)CNC(C)=O + O | -5.7 |
| dimethylamino | CN(C)CC(O)CC=O | CN=CCC(O)CN(C)C + O | -5.0 |
| benzyl | O=CCC(O)CCc1ccccc1 | CN=CCC(O)CCc1ccccc1 + O | -4.6 |
| ethynyl | C#CCC(O)CC=O | C#CCC(O)CC=NC + O | -3.1 |